Calculated bonds broken and formed (gas phase, 298.15 K, bond dissociation enthalpies in kcal/mol, machine-learned potential, ±0.5 kcal/mol)

N=CCC(F)F + [H][H] -> N=CCCF + F
Broken: C-F in N=CCC(F)F 121.0, H-H in [H][H] 104.1
Formed: C-H in N=CCCF 100.2, F-H in F 136.3
ΔH = 225.1 - 236.5 = -11.4 kcal/mol

CNC(=O)NC[N+](=O)[O-] + ClCl -> Cl + CNC(=O)NC(Cl)[N+](=O)[O-]
Broken: H-C in CNC(=O)NC[N+](=O)[O-] 88.3, Cl-Cl in ClCl 57.8
Formed: H-Cl in Cl 103.0, C-Cl in CNC(=O)NC(Cl)[N+](=O)[O-] 67.1
ΔH = 146.1 - 170.1 = -24.0 kcal/mol

COCC(C)C1CC1 + CCl -> C + COCC(C)(Cl)C1CC1
Broken: H-C in COCC(C)C1CC1 96.7, C-Cl in CCl 83.6
Formed: H-C in C 104.7, C-Cl in COCC(C)(Cl)C1CC1 84.0
ΔH = 180.3 - 188.7 = -8.4 kcal/mol

CSC(CN)CS + ClCl -> NCCl + CSC(Cl)CS
Broken: C-C in CSC(CN)CS 74.6, Cl-Cl in ClCl 57.8
Formed: C-Cl in NCCl 81.9, C-Cl in CSC(Cl)CS 76.2
ΔH = 132.4 - 158.1 = -25.7 kcal/mol

C=COC(C=C)C(=C)C + O -> C=COC(O)C=C + C=CC
Broken: C-C in C=COC(C=C)C(=C)C 82.1, O-H in O 118.6
Formed: C-O in C=COC(O)C=C 84.3, C-H in C=CC 107.6
ΔH = 200.7 - 191.9 = 8.8 kcal/mol

NCSCO + Br -> OCBr + NCS
Broken: C-S in NCSCO 73.4, Br-H in Br 87.2
Formed: C-Br in OCBr 68.7, S-H in NCS 87.2
ΔH = 160.6 - 155.9 = 4.7 kcal/mol